**Calculated tautomers (gas phase, 298.15 K, from a machine-learned potential, ±2 kJ/mol)**

tautomer A               tautomer B               ΔH (A to B) (kJ/mol)  ΔG (A to B) (kJ/mol)
OC=C1CCCCC1F             O=CC1CCCCC1F             -31.5                 -30.5
O=[N+]([O-])C1CCCCC1=CO  O=CC1CCCCC1[N+](=O)[O-]  -32.6                 -33.1
O=CC1CCCCC1=[N+]([O-])O  O=CC1CCCCC1[N+](=O)[O-]  -51.2                 -50.1
[O-][N+](O)=C1CCCCC1=CO  O=CC1CCCCC1[N+](=O)[O-]  -55.5                 -57.7
[O-][N+](O)=C1CCCCC1Br   O=[N+]([O-])C1CCCCC1Br   -47.6                 -46.9
[O-][N+](O)=C1CCCCC1CO   O=[N+]([O-])C1CCCCC1CO   -56.6                 -57.0